**Conformers of Nc1ccc(/C=C/C=C\C=C/F)cc1 (computed, gas phase, atoms numbered as in the SMILES, hydrogens last, ±0.4 kJ/mol)**

| conformer | shape | ΔE (kJ/mol) |
| --- | --- | --- |
| 1 | H15-N1-C2-C3 27°; C4-C5-C6-C7 -179°; C6-C7-C8-C9 -180°; C8-C9-C10-C11 179° | 0.0 |
| 2 | H15-N1-C2-C3 -158°; C4-C5-C6-C7 12°; C6-C7-C8-C9 38°; C8-C9-C10-C11 -172° | 13.5 |
| 3 | H15-N1-C2-C3 -27°; C4-C5-C6-C7 6°; C6-C7-C8-C9 179°; C8-C9-C10-C11 -46° | 13.9 |
| 4 | H15-N1-C2-C3 157°; C4-C5-C6-C7 -12°; C6-C7-C8-C9 -43°; C8-C9-C10-C11 -46° | 34.2 |